Reaction thermochemistry, computed (gas phase, 298.15 K, from a machine-learned potential, ±0.018 eV)

| reaction | type | heat of reaction (eV) |
| --- | --- | --- |
| FC(F)Cl + ClCl (chlorine) -> FC(F)(Cl)Cl + Cl (hydrogen chloride) | chlorination of a saturated carbon | -1.067 |
| FC(F)Cl + O (water) -> OC(F)F + Cl (hydrogen chloride) | exchange of chlorine for hydroxyl | -0.434 |
| FC(S)Cl + O (water) -> OC(F)S + Cl (hydrogen chloride) | exchange of chlorine for hydroxyl | -0.223 |
| FC(S)Cl + ClCl (chlorine) -> FC(S)(Cl)Cl + Cl (hydrogen chloride) | chlorination of a saturated carbon | -1.060 |